Computed tautomers (gas phase, 298.15 K, ±0.016 eV):

tautomer A: tautomer B; ΔH (A to B) (eV); ΔG (A to B) (eV)
ON=Cn1nnnc1S: O=NCn1nn[nH]c1=S; 0.411; 0.420
ON=Cn1nnnc1S: O=NCn1[nH]nnc1=S; 1.488; 1.496
ON=Cn1nnnc1S: ON=Cn1nn[nH]c1=S; -0.097; -0.097
ON=Cn1nnnc1S: O=NCn1nnnc1S; 0.680; 0.657
ONc1c[nH]nn1: ONc1cn[nH]n1; -0.146; -0.152
ONc1c[nH]nn1: ONc1cnn[nH]1; 0.083; 0.079
ONc1c[nH]nn1: ON=c1cn[nH][nH]1; 0.519; 0.540
ONc1c[nH]nn1: O=NC1=CNNN1; 1.989; 2.001